(SnO2)2 clusters (from a machine-learned potential, ±0.05 eV), calculated

isomer  shape    neighbours per atom  relative energy (eV)
A       flat     2.0                  0.0
B       long     2.0                  0.3
C       long     2.7                  0.3
D       flat     2.0                  0.6
E       compact  2.7                  0.6
F       compact  2.3                  0.7
G       compact  2.7                  0.8

Isomer A (Å):
atom,x,y,z
O,1.136,-2.855,0.995
Sn,-1.004,1.162,-0.386
Sn,0.314,-1.322,0.470
O,0.124,0.541,1.120
O,-0.814,-0.700,-1.036
O,-1.820,2.698,-0.915

Neighbours:
O: 2 with 1 Sn, 2 with 2 Sn
Sn: 2 with 3 O

Isomer B (Å):
O -1.484 0.788 -0.266
O -1.786 -0.919 -3.384
O 0.872 0.505 -1.477
Sn 0.298 1.669 0.065
Sn -0.881 -0.326 -1.763
O -1.388 -2.119 -2.333

Neighbours:
O: 2 with 2 Sn, 2 with 1 Sn
Sn: 1 with 2 O, 1 with 4 O

Isomer C (Å):
Sn -1.009 -1.057 -0.898
O 0.389 0.563 -0.512
O 1.065 -0.841 -0.280
O -1.294 -0.866 1.091
Sn 0.372 0.013 1.561
O 1.399 0.724 2.887

Neighbours:
O: 2 with 1 O and 2 Sn, 1 with 2 Sn, 1 with 1 Sn
Sn: 1 with 3 O, 1 with 4 O

(ZnS)5 clusters (±0.05 eV)

isomer  shape      neighbours per atom  relative energy (eV)
A       flattened  2.0                  0.0
B       compact    2.8                  0.1
C       compact    2.6                  0.6
D       compact    2.4                  0.7
E       compact    2.4                  0.9
F       round      2.8                  1.7
G       compact    2.8                  1.8

Isomer A (Å):
atom,x,y,z
Zn,0.479,-0.051,1.904
S,0.454,-2.122,2.415
Zn,0.868,-1.848,4.495
S,1.302,-1.742,6.583
Zn,0.491,0.193,6.986
S,0.474,2.023,1.387
Zn,-1.112,2.467,2.749
S,-2.680,2.858,4.145
Zn,-1.443,2.472,5.845
S,-0.219,2.125,7.559

Neighbours:
S: 5 with 2 Zn
Zn: 5 with 2 S

Isomer B (Å):
10
Zn5S5
Zn     -0.190     -0.634     -0.026
Zn      3.895      1.090      1.418
S       0.388     -0.606      2.223
S       4.066     -0.742      0.254
S       1.109     -2.282     -0.976
Zn      1.187      1.466      1.437
S       2.834      2.667      2.350
Zn      2.056     -1.676      1.071
S       0.643      1.370     -0.853
Zn      2.239     -0.247     -1.159

Neighbours:
S: 4 with 3 Zn, 1 with 2 Zn
Zn: 4 with 3 S, 1 with 2 S

Isomer C (Å):
Zn (-0.65, -0.43, -0.87); Zn (-0.09, 1.39, 1.27); S (-1.35, -0.67, 1.40); S (4.00, 0.84, 0.16); S (1.20, -1.92, -1.07); Zn (2.77, 1.80, 1.63); S (1.09, 2.34, 2.86); Zn (0.41, -1.90, 0.97); S (0.18, 1.63, -1.06); Zn (2.11, 0.31, -0.80)

Neighbours:
S: 3 with 3 Zn, 2 with 2 Zn
Zn: 3 with 3 S, 2 with 2 S